# Geometry of N#CC/N=C\CS, C4H6N2S (calculated, gas phase, Å, at the energy minimum)

Rotational constants (GHz): 3.135, 1.663, 1.185

13
N#CC/N=C\CS C4H6N2S
N 0.8028 -1.3873 -1.9729
C 0.2164 -1.4939 -0.9819
C -0.5436 -1.5516 0.2718
N -1.4119 -0.3832 0.4371
C -0.8720 0.7643 0.5493
C 0.5789 1.1395 0.5234
S 0.9447 2.1620 -0.9346
H 0.1590 -1.6628 1.0998
H -1.1704 -2.4389 0.2497
H -1.5574 1.6019 0.6550
H 0.7931 1.7838 1.3757
H 1.2543 0.2897 0.5577
H 0.8059 1.1763 -1.8301